Conformers of COC[C@@]1(C(=O)c2[nH]ccc2SC)CC[C@@H](C)CN1CO (computed, isolated molecules, atoms numbered as in the SMILES, hydrogens last, machine-learned potential, ±0.1 kcal/mol):

conformer: shape, relative energy (kcal/mol)
- 1: C1-O2-C3-C4 171°; O2-C3-C4-C5 177°; C3-C4-C5-O6 32°; C4-C5-C7-N8 6°; C10-C11-S12-C13 -2°; hydrogen bond N8-H···N19 2.05 Å; hydrogen bond O21-H···O2 1.85 Å, 0.00
- 2: C1-O2-C3-C4 -168°; O2-C3-C4-C5 68°; C3-C4-C5-O6 87°; C4-C5-C7-N8 -2°; C10-C11-S12-C13 -124°; C3 on C4 equatorial; C5 on C4 axial; C17 on C16 axial; C20 on N19 axial; hydrogen bond N8-H···N19 2.02 Å; hydrogen bond O21-H···O2 1.91 Å, 0.58
- 3: C1-O2-C3-C4 -175°; O2-C3-C4-C5 177°; C3-C4-C5-O6 13°; C4-C5-C7-N8 13°; C10-C11-S12-C13 119°; C3 on C4 axial; C5 on C4 equatorial; C17 on C16 equatorial; C20 on N19 equatorial; hydrogen bond N8-H···N19 2.03 Å, 0.96
- 4: C1-O2-C3-C4 -164°; O2-C3-C4-C5 60°; C3-C4-C5-O6 33°; C4-C5-C7-N8 7°; C10-C11-S12-C13 121°; hydrogen bond N8-H···N19 2.01 Å, 4.65
- 5: C1-O2-C3-C4 164°; O2-C3-C4-C5 -172°; C3-C4-C5-O6 89°; C4-C5-C7-N8 -2°; C10-C11-S12-C13 119°; hydrogen bond N8-H···N19 1.99 Å; hydrogen bond O21-H···O2 1.97 Å, 5.53